Heats of reaction (computed, gas phase, 298.15 K, ±0.7 kcal/mol)

reaction,reaction enthalpy (kcal/mol),ΔG (kcal/mol)
O=C1C=CCC(c2cccs2)C1 + hydrogen chloride (Cl) -> O=C1CC(Cl)CC(c2cccs2)C1,-11.7,-0.9
O=C1C=CCC(c2cccs2)C1 + nitric acid (O[N+](=O)[O-]) -> O=C1C=CCC(c2ccc([N+](=O)[O-])s2)C1 + water (O),-26.4,-25.0
O=C1C=CCC(c2cccs2)C1 + hydrogen chloride (Cl) -> O=C1CC(c2cccs2)CCC1Cl,-10.0,1.1
O=C1C=CCC(c2cccs2)C1 + water (O) -> O=C1CC(c2cccs2)CCC1O,-9.2,2.5